Computed bonds broken and formed (gas phase, 298.15 K, bond dissociation enthalpies in kJ/mol, ±2 kJ/mol)

CC(C)CC(C)(C)S(C)(=O)=O + F -> CF + CCCC(C)(C)S(C)(=O)=O; broken C-C in CC(C)CC(C)(C)S(C)(=O)=O 360.4, F-H in F 570.3; formed C-F in CF 461.5, C-H in CCCC(C)(C)S(C)(=O)=O 412.4; ΔH 930.7 - 873.9 = 56.8 kJ/mol

C#CCOC(=O)CC(C)=O + OO -> CC(=O)O + C#CCOC(=O)CO; broken C-C in C#CCOC(=O)CC(C)=O 327.0, O-O in OO 209.5; formed C-O in CC(=O)O 457.5, C-O in C#CCOC(=O)CO 378.7; ΔH 536.5 - 836.2 = -299.7 kJ/mol